Calculated conformers (gas phase, atoms numbered as in the SMILES, hydrogens last, ±0.1 kcal/mol)

**FC(F)(F)c1cc(Cl)cc(S)n1**

| conformer | shape | relative energy (kcal/mol) |
| --- | --- | --- |
| 1 | F1-C2-C5-C6 -174°; C9-C10-S11-H15 -180° | 0.00 |
| 2 | F1-C2-C5-C6 -120°; C9-C10-S11-H15 0° | 0.08 |

**Fc1cc(-c2ccccc2)cc(S)n1**

| conformer | shape | relative energy (kcal/mol) |
| --- | --- | --- |
| 1 | C3-C4-C5-C6 -37°; C11-C12-S13-H22 180° | 0.00 |
| 2 | C3-C4-C5-C6 -141°; C11-C12-S13-H22 0° | 0.96 |

**N#Cc1cc(CN)cc(-c2ccccc2)n1**

| conformer | shape | relative energy (kcal/mol) |
| --- | --- | --- |
| 1 | C4-C5-C6-N7 153°; C5-C6-N7-H20 171°; C8-C9-C10-C11 -161° | 0.00 |
| 2 | C4-C5-C6-N7 -31°; C5-C6-N7-H20 170°; C8-C9-C10-C11 24° | 0.15 |
| 3 | C4-C5-C6-N7 -86°; C5-C6-N7-H20 -57°; C8-C9-C10-C11 25° | 0.88 |

**N#Cc1cc(CO)nc(C2CC2)c1**

| conformer | shape | relative energy (kcal/mol) |
| --- | --- | --- |
| 1 | C4-C5-C6-O7 174°; C5-C6-O7-H17 8°; N8-C9-C10-C11 -35°; hydrogen bond O7-H···N8 1.99 Å | 0.00 |
| 2 | C4-C5-C6-O7 -3°; C5-C6-O7-H17 179°; N8-C9-C10-C11 -35° | 1.21 |
| 3 | C4-C5-C6-O7 180°; C5-C6-O7-H17 0°; N8-C9-C10-C11 143°; hydrogen bond O7-H···N8 1.98 Å | 1.57 |
| 4 | C4-C5-C6-O7 1°; C5-C6-O7-H17 -179°; N8-C9-C10-C11 145° | 2.85 |

**N#Cc1cc(O)nc(CO)c1**

| conformer | shape | relative energy (kcal/mol) |
| --- | --- | --- |
| 1 | C4-C5-O6-H13 -180°; N7-C8-C9-O10 -1°; C8-C9-O10-H16 1°; hydrogen bond O10-H···N7 2.01 Å | 0.00 |
| 2 | C4-C5-O6-H13 180°; N7-C8-C9-O10 -179°; C8-C9-O10-H16 -180° | 0.32 |
| 3 | C4-C5-O6-H13 0°; N7-C8-C9-O10 -1°; C8-C9-O10-H16 2°; hydrogen bond O10-H···N7 2.00 Å | 3.84 |
| 4 | C4-C5-O6-H13 0°; N7-C8-C9-O10 -179°; C8-C9-O10-H16 179° | 4.83 |

**NC(=O)c1cc(N)nc(C2CC2)c1**

| conformer | shape | relative energy (kcal/mol) |
| --- | --- | --- |
| 1 | H14-N1-C2-O3 -162°; N1-C2-C4-C5 -160°; C5-C6-N7-H17 -164°; N8-C9-C10-C11 -35° | 0.00 |
| 2 | H14-N1-C2-O3 160°; N1-C2-C4-C5 -25°; C5-C6-N7-H17 -29°; N8-C9-C10-C11 -34° | 0.53 |
| 3 | H14-N1-C2-O3 9°; N1-C2-C4-C5 160°; C5-C6-N7-H17 -164°; N8-C9-C10-C11 -145° | 2.00 |
| 4 | H14-N1-C2-O3 160°; N1-C2-C4-C5 -23°; C5-C6-N7-H17 -29°; N8-C9-C10-C11 147° | 2.05 |